Relaxed molecules, calculated positions (pm). Atoms in the order of the SMILES, hydrogens last

atom,x (pm),y (pm),z (pm)
C1,-289.1,-91.8,-131.5
C2,-172.8,-139.2,-175.4
C3,-61.1,-53.0,-227.5
N4,66.3,-91.0,-168.8
C5,100.1,-57.8,-40.0
C6,18.0,-6.8,54.0
C7,58.2,21.6,191.1
C8,-27.3,97.6,272.1
C9,4.9,128.6,403.3
C10,125.2,82.6,454.6
N11,160.5,114.4,592.8
O12,267.8,73.2,635.1
O13,81.0,180.3,658.4
C14,212.5,6.4,378.3
C15,178.4,-24.3,247.8
C16,-49.8,-67.3,-377.2
C17,-132.1,21.6,-464.9
C18,16.6,42.5,-455.7
H19,-368.3,-157.7,-99.3
H20,-307.9,14.8,-126.5
H21,-154.5,-246.1,-178.9
H22,-83.7,52.0,-204.1
H23,142.9,-91.4,-234.0
H24,203.8,-78.5,-16.5
H25,-84.7,15.6,28.9
H26,-120.7,133.3,230.8
H27,-60.8,187.2,465.6
H28,304.5,-28.8,422.2
H29,245.4,-86.3,190.1
H30,-34.1,-168.7,-411.5
H31,-172.1,-20.1,-556.0
H32,-196.0,93.8,-416.1
H33,77.1,15.2,-540.8
H34,51.5,128.6,-400.5

Bonds of each atom but hydrogen, with their lengths:
C1: C2 133.0, H19 107.9, H20 108.4
C2: C1 133.0, C3 150.4, H21 108.5
C3: C2 150.4, N4 145.3, C16 150.8, H22 109.9
N4: C3 145.3, C5 137.2, H23 100.6
C5: N4 137.2, C6 134.8, H24 108.3
C6: C5 134.8, C7 145.7, H25 108.1
C7: C6 145.7, C8 140.2, C15 140.6
C8: C7 140.2, C9 138.6, H26 108.2
C9: C8 138.6, C10 138.6, H27 107.9
C10: C9 138.6, N11 146.1, C14 138.7
N11: C10 146.1, O12 122.5, O13 122.3
O12: N11 122.5
O13: N11 122.3
C14: C10 138.7, C15 138.3, H28 107.8
C15: C7 140.6, C14 138.3, H29 108.0
C16: C3 150.8, C17 149.6, C18 150.4, H30 108.2
C17: C16 149.6, C18 150.4, H31 107.9, H32 108.1
C18: C16 150.4, C17 150.4, H33 107.9, H34 108.1

Double bonds: C1=C2, C5=C6, N11=O12
Aromatic bonds: C7:C8, C7:C15, C8:C9, C9:C10, C10:C14, C14:C15

C3 [C@@H]: H22, N4, C16 clockwise seen from C2
C5=C6 E: N4 and C7 on opposite sides

SMILES: C=C[C@@H](N/C=C/c1ccc([N+](=O)[O-])cc1)C1CC1

---

atom,x (pm),y (pm),z (pm)
C1,-30.6,-339.7,-30.7
C2,-4.7,-206.8,39.1
C3,-76.5,-203.1,173.5
C4,-46.9,-91.2,-51.5
C5,-13.5,46.3,4.3
C6,-38.1,159.2,-94.0
Cl7,-214.2,172.8,-129.0
C8,8.9,294.0,-42.4
C9,159.0,303.6,-38.6
O10,235.9,228.4,-92.8
O11,199.5,410.6,32.3
H12,-137.3,-352.6,-49.6
H13,21.3,-344.8,-126.4
H14,2.9,-423.4,30.5
H15,102.8,-197.8,57.2
H16,-184.7,-207.5,158.8
H17,-53.9,-112.7,229.9
H18,-47.6,-288.4,235.0
H19,-154.3,-98.1,-70.5
H20,2.9,-102.6,-148.3
H21,-70.6,66.8,95.0
H22,92.6,49.4,30.4
H23,9.0,137.6,-189.5
H24,-31.0,313.9,57.0
H25,-26.7,374.2,-107.1
H26,296.0,411.9,27.4

Bonds of each atom but hydrogen, with their lengths:
C1: C2 152.3, H12 109.1, H13 109.0, H14 109.0
C2: C1 152.3, C3 152.4, C4 152.8, H15 109.4
C3: C2 152.4, H16 109.3, H17 108.9, H18 109.1
C4: C2 152.8, C5 152.1, H19 109.3, H20 109.5
C5: C4 152.1, C6 151.7, H21 109.1, H22 109.3
C6: C5 151.7, Cl7 180.1, C8 151.8, H23 108.7
Cl7: C6 180.1
C8: C6 151.8, C9 150.5, H24 108.9, H25 109.0
C9: C8 150.5, O10 120.4, O11 134.6
O10: C9 120.4
O11: C9 134.6, H26 96.6

Double bond: C9=O10

C6 [C@@H]: H23, Cl7, C8 clockwise seen from C5

SMILES: CC(C)CC[C@@H](Cl)CC(=O)O

---

atom,x (pm),y (pm),z (pm)
C1,315.7,-33.3,7.4
C2,175.9,1.6,-32.3
O3,143.2,82.6,-115.2
O4,85.7,-70.1,38.6
C5,-49.5,-43.9,4.1
C6,-136.4,-148.0,68.3
Br7,-106.3,-320.7,-14.9
S8,-96.6,122.9,73.4
C9,-178.2,180.8,-75.6
O10,-202.6,99.3,174.3
H11,330.0,-141.0,1.1
H12,331.8,-3.7,110.9
H13,385.6,18.5,-57.3
H14,-60.3,-41.3,-104.0
H15,-114.3,-158.5,173.9
H16,-241.3,-123.9,55.6
H17,-257.4,111.1,-102.6
H18,-220.9,277.8,-51.4
H19,-103.9,189.8,-154.4

Bonds of each atom but hydrogen, with their lengths:
C1: C2 149.5, H11 108.8, H12 108.8, H13 108.4
C2: C1 149.5, O3 120.4, O4 135.3
O3: C2 120.4
O4: C2 135.3, C5 142.0
C5: O4 142.0, C6 150.0, S8 186.7, H14 108.7
C6: C5 150.0, Br7 194.0, H15 108.4, H16 108.4
Br7: C6 194.0
S8: C5 186.7, C9 179.5, O10 148.2
C9: S8 179.5, H17 108.9, H18 108.7, H19 108.7
O10: S8 148.2

Double bonds: C2=O3, S8=O10

C5 [C@@H]: H14, C6, S8 clockwise seen from O4

SMILES: CC(=O)O[C@@H](CBr)[S@@](C)=O

---

atom,x (pm),y (pm),z (pm)
C1,85.3,-218.6,-36.0
S2,40.3,-112.9,-175.6
S3,98.6,72.6,-117.7
C4,-49.7,145.9,-44.4
C5,-64.6,123.8,104.0
F6,-173.7,187.0,149.2
F7,-78.5,-5.6,135.1
F8,39.9,170.4,172.6
H9,188.3,-199.6,-7.1
H10,76.4,-320.8,-72.7
H11,18.5,-203.5,47.9
H12,-138.1,107.9,-94.8
H13,-42.6,253.4,-60.6

Bonds of each atom but hydrogen, with their lengths:
C1: S2 180.8, H9 108.7, H10 109.0, H11 108.3
S2: C1 180.8, S3 202.9
S3: S2 202.9, C4 180.9
C4: S3 180.9, C5 150.8, H12 108.6, H13 108.9
C5: C4 150.8, F6 133.9, F7 133.8, F8 133.4
F6: C5 133.9
F7: C5 133.8
F8: C5 133.4

SMILES: CSSCC(F)(F)F